Computed geometry (gas phase, Å, at the energy minimum)

**Br[C@@H]1NCC[C@@H]2CCCCC[C@H]21, C10H18BrN**

Rotational constants (GHz): 1.025, 0.483, 0.363

30
C10H18BrN
H 0.127 2.204 -0.254
C 0.512 1.945 1.863
H 1.030 0.039 -0.624
H 1.059 2.877 2.016
C -1.280 -0.083 -1.714
H -2.346 -0.187 -1.921
H 2.267 1.059 0.986
H 0.574 -2.837 0.127
H -0.988 0.926 -2.016
C -1.040 -0.254 -0.208
N -0.239 -2.274 -1.683
H -0.036 -3.124 -2.185
C -0.439 2.113 0.678
H 1.754 -1.299 1.536
H -0.966 3.060 0.803
H 2.074 0.749 2.697
H -1.651 -1.091 0.137
C 0.956 -0.564 1.417
H -1.018 -1.427 -3.410
H 0.164 -0.838 2.121
C 0.432 -0.645 -0.015
C 0.617 -2.039 -0.607
C -1.473 0.989 0.575
C -0.473 -1.109 -2.524
H 0.478 -0.678 -2.859
H -1.757 0.699 1.590
H -0.095 1.795 2.761
H -2.384 1.368 0.106
C 1.528 0.811 1.754
Br 2.614 -2.185 -1.148

**Br[C@@H]1NCC[C@H]2CCCCC[C@@H]21, C10H18BrN**

Rotational constants (GHz): 1.099, 0.484, 0.390

30
C10H18BrN
H -0.203 -1.186 -0.340
H 1.865 -1.038 -1.621
H 1.153 1.319 1.664
H 2.317 -1.807 2.178
C -0.579 -0.136 -2.068
C 0.221 0.755 1.637
C 0.128 -0.213 -0.724
H -2.427 -0.211 -2.846
H 3.318 -1.147 0.146
N -1.971 -0.177 -1.947
C -0.403 0.851 0.239
H -2.201 -0.220 0.764
C 1.645 -0.269 -0.875
H -2.326 1.530 0.942
C -2.555 0.832 -1.070
H -0.448 -1.244 2.072
H 1.225 -2.314 0.922
H 2.757 0.316 0.894
C 0.477 -0.667 2.140
Br 0.042 1.567 -3.070
H -0.227 -0.892 -2.762
C 1.623 -1.430 1.426
H -2.393 1.837 -1.477
H 2.006 0.671 -1.292
C 2.413 -0.601 0.416
H 0.707 -0.603 3.204
C -1.927 0.736 0.308
H -0.160 1.832 -0.181
H -0.449 1.257 2.340
H -3.628 0.653 -1.021

**Br[C@@H]1NCC[C@H]2CCCCC[C@H]21, C10H18BrN**

Rotational constants (GHz): 1.023, 0.471, 0.349

30
C10H18BrN
H 0.057 2.050 2.035
H 0.382 -3.505 -1.194
H -1.153 0.314 1.246
C 0.030 -1.530 -1.377
C -0.869 2.190 -0.729
H 1.192 2.743 -0.701
H -1.466 -2.041 1.442
C 0.792 1.912 1.236
C -0.437 -1.675 1.436
N -0.106 -2.783 -0.680
C 0.413 -2.680 0.685
C -0.384 -0.299 0.770
H -1.173 2.954 -1.446
C 0.362 2.712 0.012
H 0.347 -3.665 1.144
H -1.284 0.848 -2.363
C 0.960 0.413 0.999
H 0.394 0.941 -1.920
H 1.732 2.327 1.607
C -0.617 0.893 -1.503
Br -0.575 -1.833 -3.218
H 0.184 3.744 0.320
H -1.711 2.073 -0.040
H 1.644 0.247 0.163
C -0.775 -0.416 -0.718
H -1.821 -0.732 -0.749
H 1.445 -0.023 1.876
H -0.103 -1.594 2.472
H 1.468 -2.370 0.707
H 1.071 -1.215 -1.511

**C[C@@H]1CN(O)CCO1, C5H11NO2**

Rotational constants (GHz): 3.394, 1.708, 1.219

19
C5H11NO2
C 0.956 -0.766 -1.302
C 0.742 0.491 0.653
H 1.079 1.385 0.113
O -2.571 0.108 -0.882
O 1.338 -0.651 0.055
H 1.441 -1.658 -1.691
H 2.288 0.589 2.132
H 1.312 0.106 -1.864
H 0.792 1.413 2.594
N -1.147 0.317 -0.861
H -0.831 -0.936 -2.489
H -2.885 0.844 -1.411
C -0.773 0.406 0.545
C 1.202 0.539 2.090
H -1.231 1.300 0.966
C -0.549 -0.879 -1.439
H -0.908 -1.778 -0.924
H -1.129 -0.472 1.098
H 0.876 -0.356 2.617

**COCC(=O)CCC(=O)c1ccc([N+](=O)[O-])cc1, C12H13NO5**

Rotational constants (GHz): 1.721, 0.131, 0.128

31
C12H13NO5
C -0.806 -3.123 -2.143
O 2.919 5.345 2.725
H 0.151 5.027 0.047
C -0.120 2.887 0.141
C 0.157 -0.884 0.882
H -1.572 -2.018 0.228
C -0.359 0.421 0.315
H 2.666 2.982 2.825
H 1.644 0.815 2.175
H -1.461 -2.507 -2.773
C 1.450 4.091 1.464
C 0.455 4.095 0.497
O -1.296 0.448 -0.455
C 0.301 1.698 0.740
H -3.006 -4.321 -2.832
O -1.552 -4.040 -1.385
H 1.240 -0.912 0.761
C -0.045 -2.179 -1.239
N 2.065 5.370 1.852
C 1.890 2.931 2.078
O 0.872 -1.529 -1.688
O 1.681 6.378 1.277
H -2.869 -5.561 -1.564
H -0.050 -0.895 1.955
C 1.307 1.727 1.705
H -0.088 -3.627 -2.798
C -2.310 -4.894 -2.213
H -1.661 -5.484 -2.867
H -0.216 -3.008 0.696
C -0.485 -2.073 0.201
H -0.900 2.842 -0.605